Computed bond strengths (isolated molecules, 298.15 K, machine-learned potential, ±2 kJ/mol):

N#CCC=CB(O)O:

bond  radicals formed         bond dissociation enthalpy (kJ/mol)
C-C   [C]#N + [CH2]C=CB(O)O   438
C-C   [CH2]C#N + [CH]=CB(O)O  387
C-B   [CH]=CCC#N + O[B]O      493
B-O   N#CCC=C[B]O + [OH]      625
C-H   N#C[CH]C=CB(O)O + [H]   338
C-H   N#CC[C]=CB(O)O + [H]    458
C-H   N#CCC=[C]B(O)O + [H]    442
O-H   N#CCC=CB([O])O + [H]    489

CC(=O)Oc1nc2ccc(CN)cc2[nH]1:

bond  radicals formed                         bond dissociation enthalpy (kJ/mol)
C-C   [CH3] + NCc1ccc2nc(O[C]=O)[nH]c2c1      400
C-O   C[C]=O + NCc1ccc2nc([O])[nH]c2c1        274
C-O   CC([O])=O + NCc1ccc2n[c][nH]c2c1        443
C-C   CC(=O)Oc1nc2cc[c]cc2[nH]1 + [CH2]N      400
C-N   [CH2]c1ccc2nc(OC(C)=O)[nH]c2c1 + [NH2]  305
C-H   [CH2]C(=O)Oc1nc2ccc(CN)cc2[nH]1 + [H]   410
C-H   CC(=O)Oc1nc2[c]cc(CN)cc2[nH]1 + [H]     479
C-H   CC(=O)Oc1nc2c[c]c(CN)cc2[nH]1 + [H]     472
C-H   CC(=O)Oc1nc2ccc([CH]N)cc2[nH]1 + [H]    337
N-H   CC(=O)Oc1nc2ccc(C[NH])cc2[nH]1 + [H]    417
C-H   CC(=O)Oc1nc2ccc(CN)[c]c2[nH]1 + [H]     476
N-H   CC(=O)OC1=Nc2ccc(CN)cc2[N]1 + [H]       410